**Computed geometry and vibrations (isolated molecules, Å, at the energy minimum)**

C=C[C@H](OC/C=C\OC(F)(F)F)N(C)C, C9H14F3NO2:

Vibrational wavenumbers, cm⁻¹: 15, 23, 34, 63, 79, 86, 107, 150, 202, 220, 244, 256, 265, 280, 332, 382, 395, 408, 430, 440, 486, 545, 567, 607, 625, 645, 693, 728, 776, 871, 895, 935, 946, 949, 984, 1019, 1023, 1050, 1060, 1075, 1101, 1126, 1152, 1180, 1195, 1201, 1244, 1257, 1272, 1307, 1310, 1320, 1322, 1361, 1380, 1403, 1437, 1439, 1468, 1469, 1492, 1506, 1511, 1512, 1527, 1692, 1729, 2959, 2970, 3012, 3074, 3074, 3082, 3121, 3127, 3133, 3141, 3172, 3194, 3221, 3235
Zero-point energy: 144.8 kcal/mol
Entropy at 298.15 K (vibrations below 60 cm^-1 counted as 60): 536.5 J/(mol K)
Rotational constants (GHz): 0.895, 0.348, 0.319

29
C=C[C@H](OC/C=C\OC(F)(F)F)N(C)C C9H14F3NO2
H -3.586 0.835 0.572
C -2.598 1.129 0.253
H 0.654 -0.536 1.794
C 1.603 -0.452 1.267
C 0.387 -0.558 -0.813
H -0.222 1.907 -0.646
F -1.894 -0.039 2.632
H 2.263 0.188 1.850
H 1.460 -1.757 -2.322
H -0.038 -3.130 -0.021
H -0.826 2.062 -2.307
H 2.058 -1.451 1.208
C -2.148 1.028 -0.991
O -1.800 1.696 1.243
N 1.392 0.149 -0.035
C -0.771 1.406 -1.441
C -2.055 1.281 2.496
H 2.448 0.720 -1.740
C 2.648 0.334 -0.743
F -3.303 1.558 2.881
H 3.253 1.062 -0.205
C 0.852 -1.843 -1.429
H 3.229 -0.594 -0.831
F -1.219 1.893 3.309
H -0.439 -0.769 -0.124
C 0.579 -3.036 -0.906
H -2.826 0.607 -1.721
H 0.954 -3.948 -1.348
O -0.055 0.256 -1.881

c1ccc(-c2ccc(-c3ccccc3)nn2)cc1, C16H12N2:

Vibrational wavenumbers, cm⁻¹: 36, 39, 73, 73, 120, 146, 223, 228, 303, 375, 402, 407, 410, 412, 431, 515, 532, 589, 623, 626, 636, 656, 706, 706, 716, 758, 771, 804, 815, 859, 860, 867, 939, 940, 991, 992, 1000, 1008, 1009, 1012, 1017, 1023, 1041, 1054, 1055, 1086, 1101, 1105, 1146, 1170, 1174, 1175, 1200, 1201, 1279, 1313, 1322, 1329, 1350, 1353, 1377, 1449, 1483, 1488, 1534, 1534, 1590, 1624, 1633, 1634, 1653, 1655, 3178, 3179, 3187, 3187, 3195, 3197, 3198, 3207, 3207, 3212, 3215, 3216
Zero-point energy: 148.9 kcal/mol
Entropy at 298.15 K (vibrations below 60 cm^-1 counted as 60): 482.0 J/(mol K)
Rotational constants (GHz): 1.923, 0.166, 0.157

30
c1ccc(-c2ccc(-c3ccccc3)nn2)cc1 C16H12N2
C -1.530 -4.282 -2.285
C -0.523 -2.641 -0.822
H -2.129 -4.514 -3.155
H 0.133 -5.792 0.249
C 1.225 3.555 0.243
C -0.178 -0.217 -1.416
H 1.593 3.326 -0.748
C -0.022 -3.675 -0.028
C 0.072 1.060 -0.979
N 0.176 0.246 1.266
C 0.251 1.258 0.396
H 1.250 6.069 2.513
N -0.078 -0.987 0.844
H -0.435 2.138 2.826
H 0.554 -3.425 0.850
C -0.253 -1.235 -0.458
H -1.703 -2.168 -2.559
C -1.020 -5.307 -1.496
C 1.048 5.099 2.082
H 0.119 1.891 -1.667
C 0.097 2.892 2.264
H 0.007 4.368 3.811
H -1.211 -6.338 -1.756
C -0.266 -4.999 -0.368
C -1.281 -2.957 -1.951
C 1.487 4.802 0.797
H 2.043 5.536 0.230
C 0.352 4.141 2.812
H -0.304 -0.437 -2.466
C 0.528 2.590 0.971

Cc1ncc(C(=O)c2c(C(N)=O)ccc(OC(F)(F)F)c2Cl)nn1, C13H8ClF3N4O3:

Vibrational wavenumbers, cm⁻¹: 22, 29, 37, 39, 56, 63, 67, 78, 89, 110, 146, 151, 158, 206, 215, 250, 276, 286, 312, 346, 354, 369, 379, 380, 437, 444, 469, 473, 499, 524, 552, 561, 580, 620, 632, 637, 644, 675, 697, 717, 745, 756, 783, 800, 837, 851, 857, 885, 927, 973, 982, 1006, 1037, 1071, 1073, 1104, 1108, 1154, 1168, 1213, 1219, 1256, 1272, 1296, 1304, 1305, 1313, 1369, 1391, 1407, 1439, 1457, 1489, 1489, 1515, 1564, 1608, 1620, 1629, 1639, 1752, 1759, 3058, 3127, 3172, 3199, 3199, 3226, 3599, 3731
Zero-point energy: 130.5 kcal/mol
Entropy at 298.15 K (vibrations below 60 cm^-1 counted as 60): 650.8 J/(mol K)
Rotational constants (GHz): 0.366, 0.141, 0.117

32
Cc1ncc(C(=O)c2c(C(N)=O)ccc(OC(F)(F)F)c2Cl)nn1 C13H8ClF3N4O3
O -1.122 -1.398 -1.957
C 3.662 -0.661 -1.791
N 3.131 0.007 -0.765
H 1.074 -2.044 -3.177
C -3.230 3.688 0.720
H 5.578 0.018 -1.167
H -1.256 -3.941 2.249
H -2.292 -2.632 2.655
Cl -0.891 2.078 -1.555
C 5.141 -0.574 -1.964
C 1.679 -1.462 -2.494
C -0.907 -0.110 0.023
H -2.337 1.845 3.045
C -0.794 -2.221 1.307
C 1.093 -0.782 -1.423
C -1.957 1.282 2.206
O -1.946 3.296 0.896
N -1.426 -2.951 2.264
C -1.731 1.930 1.004
H 5.569 -1.574 -1.963
F -3.224 4.987 0.513
O 0.048 -2.698 0.568
C -1.200 1.244 -0.086
C -1.677 -0.072 2.312
F -3.985 3.433 1.791
C -0.377 -0.842 -1.186
N 2.980 -1.404 -2.686
N 1.814 -0.059 -0.582
F -3.805 3.083 -0.314
C -1.160 -0.773 1.225
H 5.371 -0.122 -2.928
H -1.822 -0.569 3.260

CP(C)/C=C/[C@H](Br)C=O, C6H10BrOP:

Vibrational wavenumbers, cm⁻¹: 30, 56, 84, 102, 116, 194, 219, 229, 239, 260, 272, 325, 367, 402, 589, 680, 695, 732, 792, 830, 833, 886, 904, 924, 968, 985, 1023, 1140, 1154, 1243, 1314, 1322, 1329, 1353, 1410, 1468, 1469, 1478, 1483, 1658, 1777, 2971, 3030, 3033, 3106, 3118, 3122, 3124, 3129, 3130, 3187
Zero-point energy: 91.9 kcal/mol
Entropy at 298.15 K (vibrations below 60 cm^-1 counted as 60): 461.3 J/(mol K)
Rotational constants (GHz): 1.613, 0.398, 0.356

19
CP(C)/C=C/[C@H](Br)C=O C6H10BrOP
C 0.138 -1.391 -2.912
H -0.359 2.658 0.227
H 1.546 -1.923 -1.379
P 0.324 0.923 1.787
C -0.828 -0.170 2.714
C 0.640 -0.052 -0.839
C 1.138 -1.024 -1.837
H -1.264 0.392 3.539
C -0.880 1.987 0.908
H 0.506 -2.107 -3.663
O -0.974 -0.933 -2.960
H 1.336 -1.112 0.819
H -0.271 -1.006 3.137
Br 2.657 -0.275 -2.857
C 0.800 -0.229 0.478
H -1.624 -0.555 2.078
H -1.394 2.601 1.647
H 0.124 0.811 -1.239
H -1.614 1.405 0.351

c1nn[nH]c1O[C@]12CCNC[C@H]1CCN2, C9H15N5O:

Vibrational wavenumbers, cm⁻¹: 26, 71, 76, 100, 170, 178, 216, 280, 317, 325, 350, 375, 409, 475, 528, 542, 606, 625, 682, 716, 717, 721, 779, 788, 789, 795, 823, 863, 897, 936, 940, 965, 988, 1001, 1024, 1054, 1057, 1070, 1078, 1088, 1136, 1143, 1166, 1190, 1209, 1223, 1241, 1249, 1270, 1289, 1308, 1321, 1337, 1348, 1359, 1371, 1382, 1389, 1395, 1408, 1456, 1471, 1486, 1487, 1498, 1500, 1504, 1541, 1626, 3029, 3037, 3048, 3052, 3068, 3075, 3091, 3096, 3098, 3108, 3125, 3289, 3508, 3574, 3673
Zero-point energy: 161.0 kcal/mol
Entropy at 298.15 K (vibrations below 60 cm^-1 counted as 60): 463.4 J/(mol K)
Rotational constants (GHz): 1.307, 0.412, 0.363

30
c1nn[nH]c1O[C@]12CCNC[C@H]1CCN2 C9H15N5O
N -1.877 -3.131 -2.711
N -1.808 -2.001 -3.342
H 3.079 1.155 1.022
H -2.502 -0.500 0.852
C 1.261 0.591 -0.960
H -1.123 -3.728 -0.896
C -1.090 -1.104 -2.604
O 0.007 -1.418 -0.348
C -1.815 0.303 1.126
H 2.055 -0.153 -1.045
N -1.017 0.755 -0.022
H -0.928 -1.258 2.357
H 1.285 -0.811 1.619
H -0.901 -0.112 -2.968
H 1.602 1.261 2.862
H 1.065 2.671 -0.440
C -0.765 -0.206 2.136
H -1.517 0.757 -0.898
C 0.586 0.006 1.438
H -0.807 0.342 3.077
C 1.833 1.896 -0.407
H 0.451 2.110 1.840
N -1.210 -2.968 -1.547
N 2.294 1.793 0.969
C -0.695 -1.726 -1.440
H 0.855 0.751 -1.959
C 1.224 1.339 1.842
H 2.662 2.226 -1.032
H -2.403 1.133 1.513
C 0.198 0.028 -0.035

c1nn[nH]c1O[C@]12CCNC[C@@H]1CCN2, C9H15N5O:

Vibrational wavenumbers, cm⁻¹: 55, 67, 96, 119, 181, 190, 217, 302, 330, 363, 368, 406, 458, 500, 513, 550, 629, 645, 678, 705, 752, 760, 781, 796, 806, 820, 852, 884, 902, 946, 970, 982, 986, 990, 1023, 1047, 1062, 1080, 1116, 1124, 1125, 1136, 1157, 1169, 1192, 1214, 1233, 1250, 1252, 1289, 1295, 1315, 1337, 1339, 1352, 1363, 1370, 1384, 1397, 1428, 1443, 1457, 1482, 1486, 1500, 1506, 1515, 1524, 1633, 2983, 2991, 3033, 3051, 3070, 3078, 3086, 3095, 3105, 3112, 3132, 3286, 3532, 3546, 3614
Zero-point energy: 161.4 kcal/mol
Entropy at 298.15 K (vibrations below 60 cm^-1 counted as 60): 455.1 J/(mol K)
Rotational constants (GHz): 1.039, 0.510, 0.407

30
c1nn[nH]c1O[C@]12CCNC[C@@H]1CCN2 C9H15N5O
N -0.099 -1.647 -3.887
H -0.271 1.198 2.042
H -0.138 -1.841 1.970
N -1.325 -1.328 -3.586
N -1.342 -1.009 -2.278
C 1.604 1.606 -0.442
O 0.187 -0.895 -0.447
C 0.687 -1.518 -2.782
H -0.796 -0.825 3.255
H 2.997 1.727 1.036
C 1.621 0.347 1.653
H -0.370 2.403 -0.100
N -1.820 0.078 0.258
C -0.656 -0.907 2.179
C -0.107 -1.106 -1.743
H -2.278 -1.834 1.039
C -2.002 -0.850 1.411
H -2.169 -0.698 -1.794
C 0.110 0.273 1.599
H -2.257 0.968 0.459
H 1.955 2.539 -0.879
H -2.817 -0.489 2.035
H -0.213 1.505 -1.619
H 2.044 0.780 -1.015
C 0.082 1.528 -0.569
H 1.739 -1.734 -2.794
H 1.971 0.406 2.683
H 2.051 -0.551 1.192
C -0.387 0.288 0.161
N 1.999 1.585 0.966